Heats of reaction (calculated, isolated molecules, 298.15 K, ±4 kJ/mol):

reaction: ΔH (kJ/mol); ΔG (kJ/mol)
CN(C)c1cc(C(=O)O)c([N+](=O)[O-])c(F)n1 + O → CN(C)c1cc(C(=O)O)cc(F)n1 + O[N+](=O)[O-]: 78.5; 73.7
CN(C)c1cc(C(=O)O)c([N+](=O)[O-])c(O)n1 + O → CN(C)c1cc(C(=O)O)cc(O)n1 + O[N+](=O)[O-]: 105.5; 98.8